## Calculated geometry and vibrations (gas phase, Å, at the energy minimum)

### CCCCc1ccc2c([C@@H](O)OC)c(CN)ccc2c1, C17H23NO2

43
C17H23NO2
C -4.915 0.878 -0.333
C -4.129 1.105 0.952
C -4.112 -0.108 1.877
C -3.433 -1.345 1.277
C -2.006 -1.086 0.878
C -1.039 -0.779 1.867
C 0.262 -0.498 1.543
C 0.703 -0.511 0.189
C 2.058 -0.226 -0.189
C 3.025 0.041 0.969
O 4.381 0.026 0.646
O 2.733 1.260 1.601
C 2.910 2.396 0.776
C 2.391 -0.199 -1.535
C 3.770 0.093 -2.079
N 4.661 -1.054 -1.834
C 1.402 -0.494 -2.508
C 0.116 -0.798 -2.163
C -0.266 -0.809 -0.804
C -1.604 -1.095 -0.432
H -4.451 0.115 -0.957
H -4.971 1.792 -0.922
H -5.934 0.556 -0.115
H -3.103 1.388 0.708
H -4.562 1.947 1.494
H -5.137 -0.371 2.149
H -3.602 0.160 2.805
H -3.462 -2.151 2.014
H -3.991 -1.694 0.408
H -1.339 -0.759 2.907
H 0.950 -0.235 2.331
H 2.830 -0.705 1.742
H 4.555 -0.621 -0.063
H 2.256 2.355 -0.100
H 2.641 3.257 1.380
H 3.946 2.488 0.453
H 4.209 0.959 -1.590
H 3.671 0.322 -3.143
H 5.567 -0.899 -2.257
H 4.271 -1.890 -2.249
H 1.687 -0.470 -3.552
H -0.622 -1.023 -2.922
H -2.317 -1.317 -1.217

Vibrational wavenumbers, cm⁻¹: 22, 35, 48, 65, 76, 97, 114, 133, 152, 170, 191, 218, 232, 246, 257, 288, 300, 317, 336, 360, 364, 386, 417, 429, 463, 483, 496, 542, 579, 597, 610, 635, 681, 714, 748, 762, 780, 800, 811, 828, 835, 858, 884, 898, 901, 913, 940, 951, 959, 976, 987, 991, 1017, 1037, 1077, 1096, 1107, 1130, 1131, 1146, 1156, 1183, 1188, 1195, 1202, 1214, 1227, 1236, 1260, 1263, 1298, 1309, 1324, 1342, 1357, 1378, 1384, 1396, 1410, 1412, 1417, 1429, 1431, 1440, 1448, 1477, 1486, 1496, 1497, 1498, 1508, 1516, 1518, 1522, 1528, 1542, 1615, 1644, 1652, 1676, 3016, 3024, 3027, 3032, 3035, 3038, 3038, 3066, 3074, 3087, 3091, 3107, 3114, 3115, 3145, 3158, 3165, 3170, 3186, 3229, 3487, 3500, 3586
Zero-point energy: 10.178 eV
Entropy at 298.15 K (vibrations below 60 cm^-1 counted as 60): 595.9 J/(mol K)
Rotational constants (GHz): 0.669, 0.182, 0.163

### NS(=O)(=O)[C@@H]1CCC[C@@H](F)S1, C5H10FNO2S2

21
C5H10FNO2S2
N -2.826 -0.317 -1.271
S -1.831 0.551 -0.301
O -2.640 1.059 0.763
O -1.026 1.430 -1.093
C -0.768 -0.723 0.385
C 0.095 -0.170 1.517
C 1.245 0.724 1.064
C 2.192 0.011 0.105
C 1.502 -0.384 -1.174
F 2.388 -1.048 -2.000
S 0.148 -1.579 -0.912
H -3.791 -0.076 -1.097
H -2.564 -0.273 -2.244
H -1.468 -1.461 0.776
H 0.496 -1.034 2.049
H -0.555 0.370 2.206
H 1.803 1.040 1.945
H 0.854 1.626 0.592
H 3.025 0.665 -0.159
H 2.603 -0.890 0.565
H 1.118 0.478 -1.715

Vibrational wavenumbers, cm⁻¹: 69, 97, 121, 163, 222, 227, 254, 304, 310, 337, 387, 418, 434, 462, 504, 516, 581, 626, 687, 743, 753, 858, 899, 915, 928, 988, 1059, 1081, 1087, 1099, 1130, 1170, 1185, 1209, 1236, 1284, 1297, 1322, 1355, 1382, 1396, 1405, 1411, 1481, 1492, 1504, 1584, 3043, 3047, 3059, 3092, 3094, 3097, 3109, 3118, 3543, 3660
Zero-point energy: 4.453 eV
Entropy at 298.15 K (vibrations below 60 cm^-1 counted as 60): 431.9 J/(mol K)
Rotational constants (GHz): 1.469, 0.666, 0.573

### NS(=O)(=O)[C@@H]1CCC[C@H](F)S1, C5H10FNO2S2

21
C5H10FNO2S2
N 1.305 -1.484 -2.403
S 0.065 -1.519 -1.331
O -0.143 -2.896 -1.002
O -1.012 -0.704 -1.793
C 0.803 -0.753 0.116
C -0.183 -0.745 1.283
C -1.235 0.356 1.214
C -0.606 1.741 1.251
C 0.258 2.034 0.045
F -0.550 2.174 -1.068
S 1.574 0.840 -0.247
H 1.225 -0.724 -3.064
H 1.418 -2.387 -2.839
H 1.640 -1.414 0.342
H -0.657 -1.726 1.329
H 0.407 -0.625 2.194
H -1.836 0.249 0.312
H -1.904 0.248 2.068
H -1.380 2.510 1.283
H 0.012 1.853 2.144
H 0.798 2.974 0.166

Vibrational wavenumbers, cm⁻¹: 60, 85, 118, 157, 208, 233, 253, 288, 327, 354, 402, 410, 425, 475, 510, 582, 599, 632, 709, 717, 767, 850, 868, 906, 962, 980, 989, 1069, 1089, 1114, 1123, 1170, 1187, 1204, 1257, 1288, 1310, 1335, 1353, 1382, 1396, 1405, 1413, 1475, 1490, 1502, 1584, 3040, 3043, 3063, 3074, 3088, 3092, 3095, 3120, 3539, 3655
Zero-point energy: 4.452 eV
Entropy at 298.15 K (vibrations below 60 cm^-1 counted as 60): 433.2 J/(mol K)
Rotational constants (GHz): 1.401, 0.710, 0.645

### CC(=O)OC[C@@H](C)S(C)(=O)=O, C6H12O4S

23
C6H12O4S
C -0.447 -0.081 -3.086
C -1.030 0.138 -1.728
O -1.607 1.129 -1.362
O -0.809 -0.936 -0.934
C -1.110 -0.776 0.450
C 0.165 -0.660 1.277
C 1.101 -1.846 1.079
S 1.113 0.832 0.958
C -0.003 2.162 1.274
O 2.149 0.879 1.950
O 1.466 0.861 -0.434
H -0.617 -1.101 -3.419
H 0.627 0.080 -3.003
H -0.870 0.633 -3.783
H -1.771 0.076 0.585
H -1.631 -1.682 0.757
H -0.123 -0.575 2.328
H 0.581 -2.762 1.358
H 1.989 -1.744 1.698
H 1.401 -1.920 0.037
H -0.372 2.083 2.293
H -0.802 2.149 0.538
H 0.599 3.062 1.166

Vibrational wavenumbers, cm⁻¹: 77, 85, 105, 110, 119, 181, 200, 214, 238, 257, 279, 327, 348, 370, 443, 484, 513, 588, 621, 646, 687, 782, 862, 896, 970, 981, 985, 991, 1038, 1070, 1076, 1137, 1163, 1178, 1257, 1278, 1325, 1339, 1355, 1369, 1397, 1410, 1426, 1460, 1475, 1482, 1488, 1499, 1509, 1516, 1802, 3056, 3057, 3059, 3065, 3077, 3136, 3137, 3145, 3156, 3162, 3177, 3182
Zero-point energy: 5.072 eV
Entropy at 298.15 K (vibrations below 60 cm^-1 counted as 60): 459.1 J/(mol K)
Rotational constants (GHz): 1.518, 0.776, 0.679

### CCOc1cc(N(C)C)sn1, C7H12N2OS

23
C7H12N2OS
C 3.519 2.013 -2.016
C 2.426 0.976 -2.051
O 1.758 1.029 -0.784
C 0.750 0.158 -0.628
C 0.015 0.148 0.589
C -0.950 -0.826 0.534
N -1.841 -1.218 1.499
C -2.048 -0.287 2.590
C -3.020 -1.930 1.051
S -0.869 -1.591 -1.021
N 0.413 -0.689 -1.568
H 4.056 2.014 -2.964
H 3.105 3.005 -1.852
H 4.227 1.796 -1.218
H 1.701 1.171 -2.841
H 2.820 -0.028 -2.202
H 0.209 0.814 1.411
H -2.685 -0.759 3.334
H -1.095 -0.050 3.058
H -2.517 0.645 2.257
H -3.707 -1.289 0.487
H -2.727 -2.767 0.418
H -3.539 -2.332 1.918

Vibrational wavenumbers, cm⁻¹: 53, 73, 87, 120, 152, 185, 196, 241, 248, 280, 311, 327, 368, 400, 497, 557, 587, 666, 688, 737, 773, 818, 855, 904, 942, 1040, 1084, 1089, 1127, 1147, 1155, 1172, 1188, 1201, 1303, 1305, 1355, 1390, 1424, 1450, 1466, 1481, 1494, 1496, 1501, 1502, 1508, 1515, 1528, 1541, 1606, 2993, 2997, 3050, 3055, 3089, 3097, 3098, 3131, 3133, 3137, 3141, 3255
Zero-point energy: 5.164 eV
Entropy at 298.15 K (vibrations below 60 cm^-1 counted as 60): 454.4 J/(mol K)
Rotational constants (GHz): 2.518, 0.482, 0.410